Conformers (calculated, gas phase, atoms numbered as in the SMILES, hydrogens last, ±0.1 kcal/mol):

CC(=O)[C@@]1(C(=O)O)O[C@@H]1NC(C)C

{"conformer": "1", "shape": "C1-C2-C4-C5 -71°; C2-C4-C5-O6 163°; C4-C5-O7-H17 -176°; O8-C9-N10-C11 85°; C9-N10-C11-C12 -169°; hydrogen bond N10-H···O6 2.17 Å", "delta_e_kcal_per_mol": 0.00}
{"conformer": "2", "shape": "C1-C2-C4-C5 -71°; C2-C4-C5-O6 4°; C4-C5-O7-H17 12°; O8-C9-N10-C11 74°; C9-N10-C11-C12 63°; hydrogen bond O7-H···N10 1.77 Å", "delta_e_kcal_per_mol": 0.16}
{"conformer": "3", "shape": "C1-C2-C4-C5 -58°; C2-C4-C5-O6 -22°; C4-C5-O7-H17 179°; O8-C9-N10-C11 90°; C9-N10-C11-C12 170°", "delta_e_kcal_per_mol": 0.17}
{"conformer": "4", "shape": "C1-C2-C4-C5 -71°; C2-C4-C5-O6 163°; C4-C5-O7-H17 -176°; O8-C9-N10-C11 88°; C9-N10-C11-C12 -58°; hydrogen bond N10-H···O6 2.17 Å", "delta_e_kcal_per_mol": 0.67}
{"conformer": "5", "shape": "C1-C2-C4-C5 36°; C2-C4-C5-O6 11°; C4-C5-O7-H17 8°; O8-C9-N10-C11 -163°; C9-N10-C11-C12 171°; hydrogen bond O7-H···N10 1.74 Å", "delta_e_kcal_per_mol": 1.12}

CC(=O)[C@@]1(C(=O)O)O[C@H]1NC(C)C

{"conformer": "1", "shape": "C1-C2-C4-C5 12°; C2-C4-C5-O6 -43°; C4-C5-O7-H17 -3°; O8-C9-N10-C11 -86°; C9-N10-C11-C12 -70°; hydrogen bond O7-H···O8 1.93 Å; hydrogen bond N10-H···O3 2.07 Å", "delta_e_kcal_per_mol": 0.00}
{"conformer": "2", "shape": "C1-C2-C4-C5 -143°; C2-C4-C5-O6 157°; C4-C5-O7-H17 3°; O8-C9-N10-C11 -97°; C9-N10-C11-C12 69°; hydrogen bond O7-H···O3 1.76 Å", "delta_e_kcal_per_mol": 0.63}
{"conformer": "3", "shape": "C1-C2-C4-C5 15°; C2-C4-C5-O6 -24°; C4-C5-O7-H17 177°; O8-C9-N10-C11 170°; C9-N10-C11-C12 171°; hydrogen bond N10-H···O3 2.10 Å", "delta_e_kcal_per_mol": 0.81}
{"conformer": "4", "shape": "C1-C2-C4-C5 19°; C2-C4-C5-O6 -39°; C4-C5-O7-H17 -4°; O8-C9-N10-C11 170°; C9-N10-C11-C12 62°; hydrogen bond O7-H···O8 1.96 Å; hydrogen bond N10-H···O3 2.12 Å", "delta_e_kcal_per_mol": 0.90}
{"conformer": "5", "shape": "C1-C2-C4-C5 -112°; C2-C4-C5-O6 -166°; C4-C5-O7-H17 179°; O8-C9-N10-C11 -106°; C9-N10-C11-C12 68°", "delta_e_kcal_per_mol": 2.46}